**Computed reaction enthalpies from bond strengths (isolated molecules, 298.15 K, bond dissociation enthalpies in kJ/mol, from a machine-learned potential, ±2 kJ/mol)**

OCCc1ccc(Cl)o1 + Cl (hydrogen chloride) → ClCc1ccc(Cl)o1 + CO (methanol); broken C-C in OCCc1ccc(Cl)o1 301.4, Cl-H in Cl (hydrogen chloride) 431.1; formed C-Cl in ClCc1ccc(Cl)o1 275.3, C-H in CO (methanol) 401.6; ΔH 732.5 - 676.9 = 55.6 kJ/mol

Sc1ccc(-c2ccccc2)o1 + ClCl (chlorine) → Clc1ccccc1 (chlorobenzene) + Sc1ccc(Cl)o1; broken C-C in Sc1ccc(-c2ccccc2)o1 533.0, Cl-Cl in ClCl (chlorine) 242.0; formed C-Cl in Clc1ccccc1 (chlorobenzene) 405.4, C-Cl in Sc1ccc(Cl)o1 420.9; ΔH 775.0 - 826.3 = -51.3 kJ/mol